Reaction enthalpies from bond strengths (computed, gas phase, 298.15 K, bond dissociation enthalpies in kJ/mol, from a machine-learned potential, ±2 kJ/mol)

CCC1CCOC1=O + C (methane) → CC(C)C1CCOC1=O + [H][H] (hydrogen); broken C-H in CCC1CCOC1=O 414, C-H in C (methane) 438; formed C-C in CC(C)C1CCOC1=O 369, H-H in [H][H] (hydrogen) 435; ΔH 852 - 804 = 48 kJ/mol